# Molecules in contact (computed, isolated molecules, best geometry found, against the relaxed molecules far apart, ±0.4 kJ/mol)

pair	binding energy (kJ/mol)	closest contact
C[O-] with C1CO1	53.0	O···H 1.86 Å
O/C=C/C[SiH3] with S	16.3	H···S 2.51 Å
CNC with CS	18.9	N···H 2.16 Å